Bonds broken and formed, calculated (gas phase, 298.15 K, bond dissociation enthalpies in kJ/mol, ±2 kJ/mol)

CC(C)(C)C1CN(C=O)CCO1 + [H][H] -> O=CN1CCOCC1 + CC(C)C
Broken: C-C in CC(C)(C)C1CN(C=O)CCO1 359, H-H in [H][H] 435
Formed: C-H in O=CN1CCOCC1 407, C-H in CC(C)C 405
ΔH = 794 - 812 = -18 kJ/mol

CC(C)(C)C1CN(N)CCO1 + Cl -> CC(C)(C)Cl + NN1CCOCC1
Broken: C-C in CC(C)(C)C1CN(N)CCO1 356, Cl-H in Cl 431
Formed: C-Cl in CC(C)(C)Cl 357, C-H in NN1CCOCC1 405
ΔH = 787 - 762 = 25 kJ/mol

CC(C)(C)N1CCOC(CN)C1 + [H][H] -> CC(C)C + NCC1CNCCO1
Broken: C-N in CC(C)(C)N1CCOC(CN)C1 318, H-H in [H][H] 435
Formed: C-H in CC(C)C 405, N-H in NCC1CNCCO1 393
ΔH = 753 - 798 = -45 kJ/mol